**Enthalpies of isomers (calculated, gas phase, 298.15 K)**

C5H10F2N2O3S (±0.6 kcal/mol)

isomer	relative enthalpy (kcal/mol)
CS(=O)(=O)CNC(=O)[C@H](N)C(F)F	0.0
CS(=O)(=O)[C@H](N)C(=O)NCC(F)F	0.2

C11H9FN4O2 (±0.8 kcal/mol)

isomer	relative enthalpy (kcal/mol)
COc1ccc(NC(=O)c2ncncn2)cc1F	0.0
Cc1c(C#Cc2conn2)nnc(CCO)c1F	93.5

C12H15N (±0.2 kcal/mol)

isomer	relative enthalpy (kcal/mol)
C=C(C)[C@H]1N[C@H]1Cc1ccccc1	0.0
C=C(C)[C@H]1N[C@@H]1Cc1ccccc1	0.3